Calculated geometry of COC(=O)C(=O)CCC(=O)N(C)C, C8H13NO4 (isolated molecules, Å, at the energy minimum)

26
C8H13NO4
H -2.3773 -1.6757 0.5596
C 0.4755 0.0334 -1.6651
H 0.0494 0.1555 -2.6610
H -0.1281 -3.4093 -1.9026
H 1.3379 -0.6291 -1.7537
C 0.9126 1.3782 -1.1056
H -0.1227 -1.9645 -2.9201
H 1.6757 1.8151 -1.7517
O 0.4809 3.1449 1.1524
N -1.1327 -1.7506 -1.0947
H -0.3066 2.5401 3.5666
O 1.2398 1.5771 2.5764
H 0.0789 2.0696 -1.0365
H 1.0069 1.8433 4.5585
C -0.5419 -0.5886 -0.7222
C -2.0430 -2.4005 -0.1731
H 1.2645 3.3565 3.6441
O 2.4021 0.3721 0.4684
C 1.0073 2.0831 1.3736
H -1.5497 -3.2275 0.3420
C 1.5238 1.1726 0.2596
C -0.7167 -2.5479 -2.2274
C 0.7662 2.3905 3.6554
H -2.8961 -2.7922 -0.7257
H -1.5972 -2.9150 -2.7546
O -0.8095 -0.0312 0.3374

Rotational constants (GHz): 1.499, 0.434, 0.387